# Calculated reaction enthalpies from bond strengths (isolated molecules, 298.15 K, bond dissociation enthalpies in kJ/mol, from a machine-learned potential, ±1.8 kJ/mol)

CC=NCBr + methane (C) → ethane (CC) + C=NCBr: ΔH 39 kJ/mol
  broken: C-C in CC=NCBr 389, C-H in methane (C) 438
  formed: C-C in ethane (CC) 377, C-H in C=NCBr 411